Geometry, calculated (isolated molecules, Å, at the energy minimum):

22
C10H9NO2
O 1.097 -4.569 2.012
C 1.418 -1.980 -0.405
H -1.510 4.287 -0.676
H -2.237 1.005 1.977
H -2.680 3.343 1.294
C -1.326 3.266 -0.372
C -1.734 1.425 1.117
C 0.799 0.350 -1.534
H -0.641 -0.379 0.710
H 1.608 -4.093 -0.414
H 0.372 0.169 -2.523
H 1.709 0.931 -1.691
C 1.738 -3.235 0.241
O -0.022 -2.731 1.730
C 1.154 -0.931 -0.933
C -0.834 0.639 0.401
H 0.083 2.899 -1.946
C -1.983 2.736 0.735
H 2.749 -3.257 0.639
C -0.429 2.484 -1.087
C -0.177 1.165 -0.707
N 0.849 -3.524 1.433
SMILES: O=[N+]([O-])CC#CCc1ccccc1